Geometry and vibrations (calculated, isolated molecules, Å, at the energy minimum):

**CC(C)(C)[C@@H]1CC[C@@H]2C[C@@H](Nc3ccccc3)CC[C@H]21, C19H29N**

49
CC(C)(C)[C@@H]1CC[C@@H]2C[C@@H](Nc3ccccc3)CC[C@H]21
H 5.76 2.81 0.16
H -0.63 0.62 -2.56
C 2.81 2.33 2.58
C -3.18 -1.43 -0.95
H 3.15 -0.95 0.11
H -0.52 -1.50 -1.18
H -2.39 1.76 -0.36
H -3.19 -2.67 0.84
C -3.06 -2.78 -0.24
C 3.06 1.35 1.61
H -1.94 -2.07 -2.64
H -4.76 0.03 -1.26
H 1.64 -0.46 -1.71
H -3.03 -0.73 -3.02
H 3.39 4.20 3.43
H 1.42 -2.56 -0.11
H 4.36 0.81 -0.03
C 4.68 3.64 1.81
H 0.00 1.04 0.37
C -4.60 -0.92 -0.75
N 2.28 0.20 1.58
C -2.93 -1.65 -2.45
C 1.32 -1.85 0.72
H 5.30 4.52 1.89
H 1.98 2.19 3.26
H -5.33 -1.63 -1.15
H -0.33 -0.93 1.80
H -4.82 -0.77 0.31
C 1.54 0.15 -0.81
H -2.52 -0.26 0.70
C -0.71 -0.85 -0.31
H -0.69 -2.50 1.12
H -2.92 1.03 -1.86
C -2.17 0.96 -1.07
C 0.08 0.44 -0.54
C 3.61 3.46 2.67
H -3.82 -3.47 -0.60
H 1.75 -2.33 1.61
C -0.17 -1.56 0.92
H 1.42 0.30 2.10
H 2.10 1.07 -0.98
C -2.19 -0.41 -0.34
H -3.66 -2.36 -2.84
C 2.15 -0.61 0.38
C 4.93 2.68 0.84
C 4.14 1.54 0.73
H -0.47 2.18 -1.76
C -0.75 1.14 -1.61
H -2.09 -3.24 -0.42

Frequencies (harmonic, cm-1): 24, 31, 52, 74, 103, 109, 146, 179, 211, 229, 246, 258, 280, 287, 300, 333, 334, 345, 360, 390, 395, 410, 415, 455, 484, 489, 508, 518, 532, 548, 614, 625, 632, 683, 703, 739, 762, 811, 830, 836, 853, 865, 887, 893, 906, 927, 946, 949, 955, 958, 969, 974, 986, 990, 1010, 1019, 1029, 1040, 1051, 1059, 1077, 1098, 1101, 1110, 1116, 1118, 1156, 1170, 1174, 1186, 1200, 1214, 1226, 1249, 1256, 1264, 1278, 1289, 1294, 1314, 1320, 1327, 1331, 1339, 1342, 1352, 1361, 1366, 1374, 1384, 1387, 1399, 1402, 1404, 1416, 1429, 1468, 1481, 1486, 1490, 1491, 1492, 1497, 1503, 1507, 1515, 1519, 1525, 1532, 1544, 1637, 1655, 2971, 2987, 3002, 3011, 3017, 3022, 3025, 3027, 3032, 3034, 3050, 3055, 3077, 3088, 3091, 3093, 3095, 3098, 3103, 3106, 3107, 3111, 3117, 3160, 3180, 3189, 3203, 3210, 3599
Zero-point energy: 1170 kJ/mol
Entropy at 298.15 K (vibrations below 60 cm^-1 counted as 60): 575.1 J/(mol K)
Rotational constants (GHz): 0.855, 0.154, 0.147

**CCCNC(=O)[C@@H](CCC)C(=O)O, C9H17NO3**

30
CCCNC(=O)[C@@H](CCC)C(=O)O
H -1.95 1.34 1.27
O 0.77 2.53 2.40
H -0.71 -1.44 -3.38
H 1.50 0.26 -2.08
H 0.28 -2.67 2.81
C -0.39 1.18 -2.45
C -0.77 -0.43 1.56
O -0.91 1.71 3.60
N -0.94 1.04 -1.11
H -1.23 1.10 -3.14
H 1.04 2.48 1.45
C -0.89 1.09 1.31
C 0.66 0.13 -2.77
H 1.77 -2.77 1.89
O 0.82 2.04 -0.12
H -0.22 -1.53 -1.68
H 0.90 -2.02 -2.94
C 0.67 -0.93 1.59
H -1.78 0.51 -0.97
H -1.25 -0.64 2.51
H 1.23 -0.39 2.36
H 1.16 -0.70 0.64
C -0.26 1.45 -0.02
C -0.34 1.82 2.54
H -1.33 -0.97 0.79
C 0.74 -2.42 1.85
H 0.03 2.18 -2.53
H 1.04 0.33 -3.77
C 0.13 -1.30 -2.69
H 0.22 -2.98 1.08

Frequencies (harmonic, cm-1): 24, 41, 53, 75, 87, 93, 117, 149, 188, 238, 243, 276, 288, 300, 359, 380, 414, 451, 498, 507, 645, 718, 721, 756, 774, 809, 845, 862, 882, 911, 921, 928, 970, 1013, 1028, 1080, 1099, 1122, 1127, 1157, 1176, 1239, 1243, 1272, 1292, 1293, 1319, 1339, 1345, 1380, 1391, 1402, 1412, 1420, 1423, 1484, 1489, 1494, 1498, 1502, 1508, 1509, 1515, 1516, 1579, 1698, 1827, 3026, 3032, 3032, 3036, 3050, 3064, 3068, 3071, 3088, 3097, 3109, 3110, 3121, 3122, 3125, 3313, 3652
Zero-point energy: 687 kJ/mol
Entropy at 298.15 K (vibrations below 60 cm^-1 counted as 60): 514.0 J/(mol K)
Rotational constants (GHz): 1.034, 0.534, 0.410

**CC(C)(C)CB[Si](C)(C)C, C8H21BSi**

31
CC(C)(C)CB[Si](C)(C)C
C -2.14 0.77 -0.23
H 2.90 -1.69 -1.98
H 0.46 0.53 -1.62
H -1.13 2.24 -1.48
C -2.58 -0.10 -1.40
H 2.82 -1.96 2.27
C -3.23 0.78 0.84
H -0.54 0.82 1.24
H -1.60 2.85 0.11
H -1.04 -0.77 0.83
Si 2.14 -0.77 0.19
H -2.82 2.61 -1.14
H 3.19 1.35 1.01
H -1.82 -0.12 -2.19
C 1.89 -1.53 1.89
H 1.55 -0.78 2.61
H -4.16 1.18 0.43
H -2.75 -1.13 -1.07
B 0.44 0.08 -0.50
C 3.47 0.55 0.31
H 1.99 -2.90 -1.09
C -1.91 2.20 -0.72
H -2.94 1.40 1.69
H 3.65 -2.55 -0.64
H -3.42 -0.23 1.20
C 2.72 -2.10 -0.99
H 1.15 -2.32 1.86
H -3.51 0.27 -1.83
H 3.66 1.01 -0.66
H 4.40 0.12 0.67
C -0.84 0.21 0.37

Frequencies (harmonic, cm-1): 5, 11, 67, 107, 150, 157, 167, 168, 173, 188, 212, 215, 236, 273, 280, 285, 306, 336, 369, 414, 454, 473, 602, 668, 677, 700, 701, 730, 741, 775, 851, 858, 873, 878, 923, 947, 951, 958, 982, 1026, 1037, 1080, 1138, 1235, 1281, 1283, 1285, 1292, 1305, 1332, 1389, 1399, 1402, 1428, 1459, 1460, 1462, 1471, 1471, 1478, 1487, 1491, 1493, 1512, 1512, 1523, 2558, 2946, 2989, 3018, 3021, 3022, 3024, 3025, 3026, 3093, 3095, 3097, 3100, 3102, 3104, 3104, 3105, 3106, 3110, 3111, 3112
Zero-point energy: 715 kJ/mol
Entropy at 298.15 K (vibrations below 60 cm^-1 counted as 60): 521.0 J/(mol K)
Rotational constants (GHz): 1.846, 0.457, 0.456

**C1C[C@@H]2SC[C@H]3COCN[C@]32C1, C9H15NOS**

27
C1C[C@@H]2SC[C@H]3COCN[C@]32C1
C 0.28 0.11 -0.13
H -0.42 1.48 -1.64
H 1.15 -2.20 1.76
C -0.33 -1.08 0.64
H 2.29 -2.49 -0.83
H -2.31 2.38 -0.42
C 0.19 1.83 1.58
H -0.68 -0.78 1.63
H 0.72 -1.02 -1.91
H 1.67 1.53 0.26
H 2.73 -1.26 0.35
O -0.72 2.60 0.81
H -1.42 -0.52 -2.45
H 0.81 2.54 2.12
C -1.77 -0.20 -1.47
C 1.90 -1.68 -0.22
H -2.79 0.17 -1.57
H 0.40 -3.12 0.47
C 0.79 -2.14 0.74
H -2.17 1.13 0.83
N 1.03 0.97 0.79
C -0.85 0.85 -0.86
H 1.99 0.13 -1.48
S -1.77 -1.63 -0.33
H -0.38 1.23 2.29
C -1.60 1.75 0.11
C 1.26 -0.58 -1.07

Frequencies (harmonic, cm-1): 40, 131, 136, 194, 242, 282, 337, 352, 400, 440, 454, 516, 535, 623, 648, 672, 698, 741, 763, 811, 853, 873, 887, 926, 953, 963, 992, 1020, 1039, 1052, 1066, 1071, 1106, 1115, 1142, 1154, 1191, 1208, 1226, 1240, 1252, 1267, 1272, 1275, 1301, 1314, 1330, 1352, 1354, 1365, 1376, 1397, 1420, 1480, 1489, 1501, 1504, 1505, 1514, 1515, 2981, 3019, 3039, 3048, 3061, 3065, 3075, 3093, 3097, 3101, 3108, 3109, 3127, 3136, 3514
Zero-point energy: 625 kJ/mol
Entropy at 298.15 K (vibrations below 60 cm^-1 counted as 60): 411.0 J/(mol K)
Rotational constants (GHz): 1.194, 0.877, 0.645